Calculated tautomers (gas phase, 298.15 K, from a machine-learned potential, ±0.02 eV)

| tautomer A | tautomer B | ΔH (A to B) (eV) | ΔG (A to B) (eV) |
| --- | --- | --- | --- |
| C=C(C)C1CCC(=CO)C1 | C=C(C)C1CCC(C=O)C1 | -0.313 | -0.305 |
| C=C(O)Nc1cc(OC)n[nH]1 | COc1cc(NC(C)=O)n[nH]1 | -1.097 | -1.115 |
| C=C(O)Nc1cc(OC)[nH]n1 | COc1cc(NC(C)=O)n[nH]1 | -1.045 | -1.066 |
| COC1=NNC(=NC(C)=O)C1 | COc1cc(NC(C)=O)n[nH]1 | -0.388 | -0.422 |
| COc1cc(N=C(C)O)n[nH]1 | COc1cc(NC(C)=O)n[nH]1 | -0.270 | -0.313 |
| CC(=O)N=c1cc[nH]cc1F | CC(=O)Nc1ccncc1F | -0.881 | -0.888 |
| C=C(O)Nc1ccncc1F | CC(=O)Nc1ccncc1F | -1.039 | -1.068 |
| CC(O)=Nc1ccncc1F | CC(=O)Nc1ccncc1F | -0.462 | -0.494 |
| C=C(O)N=c1cc[nH]cc1F | CC(=O)Nc1ccncc1F | -1.642 | -1.674 |